## Conformers of O=C(Nc1nnsc1C(F)F)[C@H]1CCCC[C@H]2CCCC[C@H]21, calculated (gas phase, atoms numbered as in the SMILES, hydrogens last, machine-learned potential, ±0.1 kcal/mol)

{"conformer": "1", "shape": "O1-C2-N3-C4 6°; C2-N3-C4-N5 143°; S7-C8-C9-F10 6°; O1-C2-C12-C13 -23°; C16 on C17 axial; C12 on C22 equatorial", "delta_e_kcal_per_mol": 0.00}
{"conformer": "2", "shape": "O1-C2-N3-C4 6°; C2-N3-C4-N5 142°; S7-C8-C9-F10 9°; O1-C2-C12-C13 -97°; C16 on C17 axial; C12 on C22 equatorial", "delta_e_kcal_per_mol": 0.22}
{"conformer": "3", "shape": "O1-C2-N3-C4 -16°; C2-N3-C4-N5 -144°; S7-C8-C9-F10 -46°; O1-C2-C12-C13 -42°; C16 on C17 axial; C12 on C22 equatorial", "delta_e_kcal_per_mol": 1.07}
{"conformer": "4", "shape": "O1-C2-N3-C4 -4°; C2-N3-C4-N5 -144°; S7-C8-C9-F10 -8°; O1-C2-C12-C13 -81°; C16 on C17 axial; C12 on C22 equatorial", "delta_e_kcal_per_mol": 2.01}
{"conformer": "5", "shape": "O1-C2-N3-C4 6°; C2-N3-C4-N5 144°; S7-C8-C9-F10 125°; O1-C2-C12-C13 -74°; C16 on C17 axial; C12 on C22 equatorial", "delta_e_kcal_per_mol": 2.14}